Electron affinities of radicals (computed, gas phase, 298.15 K, from a machine-learned potential, ±0.5 kcal/mol)

radical: anion, electron affinity (kcal/mol)
[CH2]C(=O)NC(F)Cl: [CH2-]C(=O)NC(F)Cl, 52.7
CC(=O)[N]C(F)Cl: CC(=O)[N-]C(F)Cl, 83.6
[O]NC1CCNCC1: [O-]NC1CCNCC1, 12.3
O[N]C1CCNCC1: O[N-]C1CCNCC1, 9.4
ONC1CC[N]CC1: ONC1CC[N-]CC1, 22.0
C=CCOP([O])(=O)O: C=CCOP(=O)([O-])O, 101.0
[C]#CCCC(Cl)CF: [C-]#CCCC(Cl)CF, 75.6
COCC(=O)C=C([O])S: COCC(=O)C=C([O-])S, 77.3
COCC(=O)C=C(O)[S]: COCC(=O)C=C(O)[S-], 75.5
C=CS(=O)(=O)[CH]CC=O: C=CS(=O)(=O)[CH-]CC=O, 58.4
C=CS(=O)(=O)C[CH]C=O: C=CS(=O)(=O)C[CH-]C=O, 61.5
[C]#CC1OC1CCl: [C-]#CC1OC1CCl, 82.0